# Computed heats of reaction (isolated molecules, 298.15 K, machine-learned potential, ±0.9 kcal/mol)

| reaction | heat of reaction (kcal/mol) | Gibbs energy of reaction (kcal/mol) |
| --- | --- | --- |
| CC(C)c1ccc2ccc(N(C)C)nc2c1 + ClCl -> CC(C)c1ccc2ccc(N(C)CCl)nc2c1 + Cl | -32.8 | -31.5 |
| CC(C)c1ccc2ccc(N(C)C)nc2c1 + ClCl -> CC(CCl)c1ccc2ccc(N(C)C)nc2c1 + Cl | -28.9 | -28.4 |
| CC(C)c1ccc2ccc(N(C)C)nc2c1 + ClCl -> CC(C)c1ccc2ccc(N(C)C)nc2c1Cl + Cl | -28.1 | -27.3 |
| CC(C)c1ccc2ccc(N(C)C)nc2c1 + O[N+](=O)[O-] -> CC(C)c1ccc2c([N+](=O)[O-])cc(N(C)C)nc2c1 + O | -26.6 | -25.4 |
| CC(C)c1ccc2ccc(N(C)C)nc2c1 + C -> CCC + Cc1ccc2ccc(N(C)C)nc2c1 | 3.8 | 1.4 |
| CC(C)c1ccc2ccc(N(C)C)nc2c1 + ClCl -> CC(C)c1ccc2c(Cl)cc(N(C)C)nc2c1 + Cl | -29.9 | -29.4 |
| CC(C)c1ccc2ccc(N(C)C)nc2c1 + O[N+](=O)[O-] -> CC(C)c1ccc2cc([N+](=O)[O-])c(N(C)C)nc2c1 + O | -24.3 | -22.1 |